Reaction thermochemistry (calculated, gas phase, 298.15 K, ±1.8 to 4 kJ/mol):

reaction: heat of reaction (kJ/mol); Gibbs energy of reaction (kJ/mol); log10 K
NCc1c(C(N)=O)csc1[N+](=O)[O-] + water, O ⇌ NCc1cscc1C(N)=O + nitric acid, O[N+](=O)[O-]: 106.0; 100.2; -17.6
methylamine, CN + Cc1cscc1C(N)=O ⇌ NCc1cscc1C(N)=O + methane, C: -31.9; -19.1; 3.3
C=NCC(N)Cl + hydrogen chloride, Cl ⇌ C=NCCN + chlorine, ClCl: 149.9; 147.1; -25.8
C=NCC + methylamine, CN ⇌ C=NCCN + methane, C: -22.8; -14.3; 2.5
CCc1cccc(NC(=O)CC#N)c1Cl + hydrogen chloride, Cl ⇌ CCc1cccc(NC(=O)CC#N)c1 + chlorine, ClCl: 124.5; 119.9; -21.0
CCC#N + CCc1cccc(NC=O)c1 ⇌ CCc1cccc(NC(=O)CC#N)c1 + methane, C: -28.4; -19.2; 3.4
CC(=O)NC1CC(C(Cl)c2ccccc2)C(=O)O1 + hydrogen chloride, Cl ⇌ CC(=O)NC1CC(Cc2ccccc2)C(=O)O1 + chlorine, ClCl: 114.2; 111.7; -19.6
CC(=O)NC1CC(Cc2ccccc2Cl)C(=O)O1 + hydrogen chloride, Cl ⇌ CC(=O)NC1CC(Cc2ccccc2)C(=O)O1 + chlorine, ClCl: 126.2; 122.5; -21.5
C#CN1CCOC(C)C1 + toluene, Cc1ccccc1 ⇌ C#CN1CCOC(Cc2ccccc2)C1 + methane, C: -12.1; 0.9; -0.2
C#CN1CCOC(Cc2ccccc2)C1Cl + hydrogen chloride, Cl ⇌ C#CN1CCOC(Cc2ccccc2)C1 + chlorine, ClCl: 135.8; 131.5; -23.0
CC(=O)OC(CCBr)S(C)(=O)=O ⇌ C=CC(OC(C)=O)S(C)(=O)=O + hydrogen bromide, Br: 76.2; 29.0; -5.1
CC(=O)OC(CCCl)S(C)(=O)=O ⇌ C=CC(OC(C)=O)S(C)(=O)=O + hydrogen chloride, Cl: 66.9; 20.7; -3.6